# Binding of pairs of molecules, computed (gas phase, best geometry found, against the relaxed molecules far apart, ±0.1 kcal/mol)

pair: energy gained on contact (kcal/mol) | closest contact
cyclopentane (C1CCCC1) with chlorine (ClCl): 2.0 | H···Cl 3.06 Å
[SiH3]CCCBr with formaldehyde (C=O): 3.6 | H···O 2.58 Å
N#C[C@@H](N)CBr with chloroform (ClC(Cl)Cl): 6.4 | N···H 2.34 Å
CN(C)/C=C/[SiH3] with hydrogen bromide (Br): 7.4 | N···H 1.63 Å